Proton affinities, calculated (isolated molecules, 298.15 K, ±0.02 eV)

NC(=O)C1CC(Cl)OC1=O:

ion formed: atom | proton affinity (eV)
NC(=[OH+])C1CC(Cl)OC1=O: O | 8.863
NC(=O)C1CC(Cl)[OH+]C1=O: O | 7.513

OB(O)CCc1ccc(Cl)cc1:

OB([OH2+])CCc1ccc(Cl)cc1: O | 8.292

CC(C)OC(=O)CS(C)=O:

CC(C)OC(=O)CS(C)=[OH+]: O | 9.383

CC(=O)c1cccc(C(=O)OCCN)c1:

CC(=O)c1cccc(C(=O)OCC[NH3+])c1: N | 9.816
CC(=O)c1cccc(C(=[OH+])OCCN)c1: O | 8.988
CC(=[OH+])c1cccc(C(=O)OCCN)c1: O | 8.881

COc1ccc(CC(=O)Br)cc1:

COc1ccc(CC(=[OH+])Br)cc1: O | 8.209
C[OH+]c1ccc(CC(=O)Br)cc1: O | 8.018